# Conformers, calculated (gas phase, atoms numbered as in the SMILES, hydrogens last, ±0.004 eV)

## CC(=O)c1cnc([C@H](O)[C@H]2CSCC[C@H]2F)cn1

conformer	shape	relative energy (eV)
1	C1-C2-C4-C5 -179°; N6-C7-C8-O9 39°; C7-C8-O9-H24 -37°; C7-C8-C10-C11 -179°; C8 on C10 equatorial; F16 on C15 axial; hydrogen bond O9-H···N6 2.16 Å	0.000
2	C1-C2-C4-C5 -180°; N6-C7-C8-O9 -176°; C7-C8-O9-H24 -173°; C7-C8-C10-C11 70°; C8 on C10 equatorial; F16 on C15 axial	0.002
3	C1-C2-C4-C5 -180°; N6-C7-C8-O9 -144°; C7-C8-O9-H24 68°; C7-C8-C10-C11 173°; C8 on C10 equatorial; F16 on C15 axial	0.116
4	C1-C2-C4-C5 -179°; N6-C7-C8-O9 -162°; C7-C8-O9-H24 170°; C7-C8-C10-C11 -68°; C8 on C10 equatorial; F16 on C15 axial	0.147
5	C1-C2-C4-C5 179°; N6-C7-C8-O9 9°; C7-C8-O9-H24 -6°; C7-C8-C10-C11 72°; C8 on C10 equatorial; F16 on C15 axial; hydrogen bond O9-H···N6 1.98 Å	0.150

## CC(=O)c1cnc(C)c(C(F)(F)F)c1S(N)(=O)=O

conformer	shape	relative energy (eV)
1	C1-C2-C4-C5 -59°; C7-C9-C10-F11 -31°; C9-C14-S15-N16 -99°; C14-S15-N16-H26 -59°; hydrogen bond N16-H···O3 2.21 Å	0.000
2	C1-C2-C4-C5 -58°; C7-C9-C10-F11 -31°; C9-C14-S15-N16 -99°; C14-S15-N16-H26 -83°; hydrogen bond N16-H···O3 2.26 Å	0.093
3	C1-C2-C4-C5 120°; C7-C9-C10-F11 -155°; C9-C14-S15-N16 -88°; C14-S15-N16-H26 97°	0.166
4	C1-C2-C4-C5 -53°; C7-C9-C10-F11 -155°; C9-C14-S15-N16 151°; C14-S15-N16-H26 109°	0.239

## CC(=O)c1cnc(CNc2ccc(F)cc2O)n1CCO

conformer	shape	relative energy (eV)
1	C1-C2-C4-C5 -6°; N6-C7-C8-N9 -13°; C7-C8-N9-C10 -72°; C8-N9-C10-C11 -73°; C15-C16-O17-H32 137°; hydrogen bond O17-H···N6 1.81 Å; hydrogen bond O21-H···O3 1.99 Å	0.000
2	C1-C2-C4-C5 3°; N6-C7-C8-N9 -128°; C7-C8-N9-C10 179°; C8-N9-C10-C11 -5°; C15-C16-O17-H32 165°; hydrogen bond O17-H···O21 1.96 Å	0.083
3	C1-C2-C4-C5 7°; N6-C7-C8-N9 129°; C7-C8-N9-C10 -72°; C8-N9-C10-C11 0°; C15-C16-O17-H32 139°; hydrogen bond O17-H···O21 1.95 Å	0.105
4	C1-C2-C4-C5 -1°; N6-C7-C8-N9 -91°; C7-C8-N9-C10 178°; C8-N9-C10-C11 90°; C15-C16-O17-H32 171°; hydrogen bond N9-H···O21 2.03 Å	0.107
5	C1-C2-C4-C5 -4°; N6-C7-C8-N9 -112°; C7-C8-N9-C10 179°; C8-N9-C10-C11 -79°; C15-C16-O17-H32 -159°; hydrogen bond O17-H···O21 1.98 Å	0.159

## CC(=O)c1cnc(F)nc1Cl

conformer	shape	relative energy (eV)
1	C1-C2-C4-C5 -151°	0.000
2	C1-C2-C4-C5 23°	0.067

## CC(=O)c1cnc(/N=C/c2ccccc2)[nH]1

conformer	shape	relative energy (eV)
1	C1-C2-C4-C5 0°; N6-C7-N8-C9 -1°; N8-C9-C10-C11 0°	0.000
2	C1-C2-C4-C5 2°; N6-C7-N8-C9 0°; N8-C9-C10-C11 0°	0.002
3	C1-C2-C4-C5 -180°; N6-C7-N8-C9 1°; N8-C9-C10-C11 180°	0.174

## CC(=O)c1cnc(/N=C\c2ccccc2)[nH]1

conformer	shape	relative energy (eV)
1	C1-C2-C4-C5 1°; N6-C7-N8-C9 -50°; N8-C9-C10-C11 -27°	0.000
2	C1-C2-C4-C5 -3°; N6-C7-N8-C9 -46°; N8-C9-C10-C11 -164°	0.018
3	C1-C2-C4-C5 0°; N6-C7-N8-C9 -111°; N8-C9-C10-C11 -158°	0.029
4	C1-C2-C4-C5 -1°; N6-C7-N8-C9 83°; N8-C9-C10-C11 -13°	0.034
5	C1-C2-C4-C5 -179°; N6-C7-N8-C9 36°; N8-C9-C10-C11 -155°	0.180